**Enthalpies of isomers of C10H9F3OS2, computed (gas phase, 298.15 K, ±3 kJ/mol)**

isomer                              ΔH relative to the lowest isomer listed (kJ/mol)
C[S@@](=O)CC(=S)c1ccc(C(F)(F)F)cc1  122.4
C=C[C@@H](S/C=C\OC(F)(F)F)c1cccs1   174.0
C[S@@](=O)C(=S)Cc1ccc(C(F)(F)F)cc1  128.6
O=C(CS)SCc1ccc(C(F)(F)F)cc1         0.0